Conformers, calculated (gas phase, atoms numbered as in the SMILES, hydrogens last, ±0.004 eV)

NN[C@@H]1C[C@@H](N)[C@@H]([N+](=O)[O-])S[C@@H]1S

conformer: shape, ΔE (eV)
1: H14-N1-N2-C3 87°; N1-N2-C3-C4 -168°; C4-C5-N6-H21 -162°; C5-C7-N8-O9 114°; S11-C12-S13-H25 -162°; N2 on C3 equatorial; N6 on C5 axial; N8 on C7 equatorial; S13 on C12 axial, 0.000
2: H14-N1-N2-C3 92°; N1-N2-C3-C4 -170°; C4-C5-N6-H21 79°; C5-C7-N8-O9 114°; S11-C12-S13-H25 38°; N2 on C3 equatorial; N6 on C5 axial; N8 on C7 equatorial; S13 on C12 axial, 0.035
3: H14-N1-N2-C3 30°; N1-N2-C3-C4 -166°; C4-C5-N6-H21 -86°; C5-C7-N8-O9 -75°; S11-C12-S13-H25 -158°; N2 on C3 equatorial; N6 on C5 axial; N8 on C7 equatorial; S13 on C12 axial, 0.142
4: H14-N1-N2-C3 -70°; N1-N2-C3-C4 -54°; C4-C5-N6-H21 -49°; C5-C7-N8-O9 69°; S11-C12-S13-H25 -83°; N2 on C3 axial; N6 on C5 equatorial; N8 on C7 axial; S13 on C12 equatorial, 0.145
5: H14-N1-N2-C3 -159°; N1-N2-C3-C4 65°; C4-C5-N6-H21 -50°; C5-C7-N8-O9 -111°; S11-C12-S13-H25 68°; N2 on C3 axial; N6 on C5 equatorial; N8 on C7 axial; S13 on C12 equatorial, 0.158

NCCC(=O)OCF

1: H9-N1-C2-C3 -168°; N1-C2-C3-C4 -66°; C2-C3-C4-O5 -2°; C3-C4-O6-C7 178°; C4-O6-C7-F8 -83°, 0.000
2: H9-N1-C2-C3 61°; N1-C2-C3-C4 -64°; C2-C3-C4-O5 -5°; C3-C4-O6-C7 -177°; C4-O6-C7-F8 84°, 0.032
3: H9-N1-C2-C3 -174°; N1-C2-C3-C4 55°; C2-C3-C4-O5 -127°; C3-C4-O6-C7 179°; C4-O6-C7-F8 -86°, 0.065
4: H9-N1-C2-C3 -175°; N1-C2-C3-C4 178°; C2-C3-C4-O5 1°; C3-C4-O6-C7 -176°; C4-O6-C7-F8 84°, 0.071
5: H9-N1-C2-C3 -169°; N1-C2-C3-C4 -66°; C2-C3-C4-O5 0°; C3-C4-O6-C7 -180°; C4-O6-C7-F8 -178°, 0.074

CP(C)c1ncccc1C(N)=O

1: C1-P2-C4-N5 -112°; C8-C9-C10-N11 -146°; C9-C10-N11-H22 -178°, 0.000
2: C1-P2-C4-N5 51°; C8-C9-C10-N11 -178°; C9-C10-N11-H22 -3°, 0.015
3: C1-P2-C4-N5 -9°; C8-C9-C10-N11 44°; C9-C10-N11-H22 22°, 0.066

C=CCC#CCCC#N

1: C1-C2-C3-C4 -2°; C5-C6-C7-C8 61°, 0.000
2: C1-C2-C3-C4 0°; C5-C6-C7-C8 -179°, 0.009
3: C1-C2-C3-C4 0°; C5-C6-C7-C8 63°, 0.030
4: C1-C2-C3-C4 122°; C5-C6-C7-C8 -180°, 0.032
5: C1-C2-C3-C4 123°; C5-C6-C7-C8 -179°, 0.036

N[C@@H](Cl)Cc1ccncc1

1: H11-N1-C2-Cl3 59°; N1-C2-C4-C5 -56°; C2-C4-C5-C6 -92°, 0.000
2: H11-N1-C2-Cl3 -63°; N1-C2-C4-C5 172°; C2-C4-C5-C6 99°, 0.036
3: H11-N1-C2-Cl3 62°; N1-C2-C4-C5 68°; C2-C4-C5-C6 87°, 0.046
4: H11-N1-C2-Cl3 -178°; N1-C2-C4-C5 64°; C2-C4-C5-C6 80°, 0.172
5: H11-N1-C2-Cl3 169°; N1-C2-C4-C5 62°; C2-C4-C5-C6 76°, 0.214

O=C(Oc1ncno1)c1ccnnn1

1: O1-C2-O3-C4 -1°; C2-O3-C4-N5 -96°; O1-C2-C9-C10 4°, 0.000
2: O1-C2-O3-C4 142°; C2-O3-C4-N5 -31°; O1-C2-C9-C10 -22°, 0.026
3: O1-C2-O3-C4 -1°; C2-O3-C4-N5 -97°; O1-C2-C9-C10 176°, 0.062